A relaxed molecule, computed positions (Å). Atoms in the order of the SMILES, hydrogens last

C1: at (-4.225, -1.193, 0.024)
O2: at (-3.512, -0.181, 0.707)
C3: at (-2.156, -0.296, 0.730)
C4: at (-1.442, -1.337, 0.145)
C5: at (-0.051, -1.352, 0.229)
C6: at (0.648, -0.346, 0.887)
C7: at (2.152, -0.336, 0.919)
C8: at (2.791, 0.162, -0.375)
O9: at (2.507, -0.763, -1.402)
C10: at (2.311, 1.542, -0.757)
C11: at (1.111, 1.734, -1.559)
O12: at (2.419, 1.841, -2.155)
C13: at (-0.090, 0.685, 1.476)
C14: at (-1.472, 0.717, 1.402)
H15: at (-3.938, -1.235, -1.029)
H16: at (-5.272, -0.927, 0.103)
H17: at (-4.061, -2.171, 0.481)
H18: at (-1.947, -2.137, -0.376)
H19: at (0.499, -2.156, -0.241)
H20: at (2.500, 0.296, 1.739)
H21: at (2.535, -1.341, 1.102)
H22: at (3.876, 0.218, -0.218)
H23: at (2.682, -0.302, -2.232)
H24: at (2.635, 2.347, -0.105)
H25: at (0.572, 2.670, -1.490)
H26: at (0.543, 0.866, -1.864)
H27: at (0.429, 1.479, 1.999)
H28: at (-2.041, 1.514, 1.858)

Bonds of each atom but hydrogen, with their lengths:
C1: O2 1.414, H15 1.092, H16 1.083, H17 1.092
O2: C1 1.414, C3 1.361
C3: O2 1.361, C4 1.391, C14 1.395
C4: C3 1.391, C5 1.394, H18 1.080
C5: C4 1.394, C6 1.391, H19 1.082
C6: C5 1.391, C7 1.504, C13 1.398
C7: C6 1.504, C8 1.527, H20 1.092, H21 1.091
C8: C7 1.527, O9 1.411, C10 1.510, H22 1.098
O9: C8 1.411, H23 0.965
C10: C8 1.510, C11 1.456, O12 1.434, H24 1.085
C11: C10 1.456, O12 1.441, H25 1.082, H26 1.081
O12: C10 1.434, C11 1.441
C13: C6 1.398, C14 1.384, H27 1.083
C14: C3 1.395, C13 1.384, H28 1.080

Aromatic bonds: C3:C4, C3:C14, C4:C5, C5:C6, C6:C13, C13:C14

C8 [C@@H]: H22, O9, C10 clockwise seen from C7

SMILES: COc1ccc(C[C@@H](O)[C@@H]2CO2)cc1